# Calculated reaction thermochemistry (gas phase, 298.15 K, ±3 kJ/mol)

| reaction | heat of reaction (kJ/mol) | Gibbs energy of reaction (kJ/mol) |
| --- | --- | --- |
| Cc1ccc2cc(S(C)(=O)=O)oc2c1 + ClCl ⇌ Cc1cc(Cl)c2cc(S(C)(=O)=O)oc2c1 + Cl | -120.6 | -118.3 |
| Cc1ccc2cc(S(C)(=O)=O)oc2c1 + O[N+](=O)[O-] ⇌ Cc1cc([N+](=O)[O-])c2cc(S(C)(=O)=O)oc2c1 + O | -120.5 | -114.1 |
| Cc1ccc2ccoc2c1 + O[N+](=O)[O-] ⇌ Cc1cc([N+](=O)[O-])c2ccoc2c1 + O | -129.1 | -123.1 |
| Cc1ccc2ccoc2c1 + O[N+](=O)[O-] ⇌ Cc1cc2occc2cc1[N+](=O)[O-] + O | -120.2 | -111.1 |
| Clc1cc2ccc(Br)cc2o1 + ClCl ⇌ Clc1cc2cc(Cl)c(Br)cc2o1 + Cl | -110.2 | -107.9 |
| Clc1cc2ccc(Br)cc2o1 + O[N+](=O)[O-] ⇌ O=[N+]([O-])c1cc2cc(Cl)oc2cc1Br + O | -95.3 | -89.6 |